Conformers (computed, gas phase, atoms numbered as in the SMILES, hydrogens last, from a machine-learned potential, ±0.1 kcal/mol):

C#C[C@@]1(C)CNCC[C@@H]1[C@@H](CNC(C)=O)COC

{"conformer": "1", "shape": "C8-C9-C10-C11 -39°; C9-C10-C11-N12 -166°; C10-C11-N12-C13 -106°; C11-N12-C13-C14 -180°; C9-C10-C16-O17 66°; C2 on C3 equatorial; C4 on C3 axial; C10 on C9 equatorial", "relative_energy_kcal_per_mol": 0.00}
{"conformer": "2", "shape": "C8-C9-C10-C11 73°; C9-C10-C11-N12 -153°; C10-C11-N12-C13 88°; C11-N12-C13-C14 -175°; C9-C10-C16-O17 -177°; C2 on C3 equatorial; C4 on C3 axial; C10 on C9 equatorial", "relative_energy_kcal_per_mol": 0.42}
{"conformer": "3", "shape": "C8-C9-C10-C11 175°; C9-C10-C11-N12 -56°; C10-C11-N12-C13 -76°; C11-N12-C13-C14 179°; C9-C10-C16-O17 173°; C2 on C3 equatorial; C4 on C3 axial; C10 on C9 equatorial", "relative_energy_kcal_per_mol": 1.02}
{"conformer": "4", "shape": "C8-C9-C10-C11 -177°; C9-C10-C11-N12 80°; C10-C11-N12-C13 87°; C11-N12-C13-C14 -173°; C9-C10-C16-O17 -61°; C2 on C3 equatorial; C4 on C3 axial; C10 on C9 equatorial", "relative_energy_kcal_per_mol": 1.79}
{"conformer": "5", "shape": "C8-C9-C10-C11 164°; C9-C10-C11-N12 -57°; C10-C11-N12-C13 151°; C11-N12-C13-C14 177°; C9-C10-C16-O17 152°; C2 on C3 equatorial; C4 on C3 axial; C10 on C9 equatorial", "relative_energy_kcal_per_mol": 2.72}

C#C[C@@]1(C)CNCC[C@@H]1[C@H](CNC(C)=O)COC

{"conformer": "1", "shape": "C8-C9-C10-C11 91°; C9-C10-C11-N12 62°; C10-C11-N12-C13 76°; C11-N12-C13-C14 -174°; C9-C10-C16-O17 -169°; C2 on C3 equatorial; C4 on C3 axial; C10 on C9 equatorial", "relative_energy_kcal_per_mol": 0.00}
{"conformer": "2", "shape": "C8-C9-C10-C11 -63°; C9-C10-C11-N12 143°; C10-C11-N12-C13 -98°; C11-N12-C13-C14 172°; C9-C10-C16-O17 -168°; C2 on C3 equatorial; C4 on C3 axial; C10 on C9 equatorial; hydrogen bond N12-H···O17 2.27 Å", "relative_energy_kcal_per_mol": 0.00}
{"conformer": "3", "shape": "C8-C9-C10-C11 87°; C9-C10-C11-N12 -168°; C10-C11-N12-C13 100°; C11-N12-C13-C14 -169°; C9-C10-C16-O17 -159°; C2 on C3 equatorial; C4 on C3 axial; C10 on C9 equatorial", "relative_energy_kcal_per_mol": 0.16}
{"conformer": "4", "shape": "C8-C9-C10-C11 148°; C9-C10-C11-N12 160°; C10-C11-N12-C13 102°; C11-N12-C13-C14 176°; C9-C10-C16-O17 58°; C2 on C3 axial; C4 on C3 equatorial; C10 on C9 axial", "relative_energy_kcal_per_mol": 1.23}
{"conformer": "5", "shape": "C8-C9-C10-C11 99°; C9-C10-C11-N12 -62°; C10-C11-N12-C13 112°; C11-N12-C13-C14 7°; C9-C10-C16-O17 -175°; C2 on C3 equatorial; C4 on C3 axial; C10 on C9 equatorial", "relative_energy_kcal_per_mol": 1.92}

C#C[C@@]1(C)CNCC[C@H]1[C@@H](CNC(C)=O)COC

{"conformer": "1", "shape": "C8-C9-C10-C11 -77°; C9-C10-C11-N12 -64°; C10-C11-N12-C13 101°; C11-N12-C13-C14 179°; C9-C10-C16-O17 170°; C2 on C3 axial; C4 on C3 equatorial; C10 on C9 equatorial", "relative_energy_kcal_per_mol": 0.00}
{"conformer": "2", "shape": "C8-C9-C10-C11 -101°; C9-C10-C11-N12 58°; C10-C11-N12-C13 101°; C11-N12-C13-C14 12°; C9-C10-C16-O17 171°; C2 on C3 axial; C4 on C3 equatorial; C10 on C9 equatorial", "relative_energy_kcal_per_mol": 3.14}
{"conformer": "3", "shape": "C8-C9-C10-C11 -146°; C9-C10-C11-N12 68°; C10-C11-N12-C13 92°; C11-N12-C13-C14 -168°; C9-C10-C16-O17 -60°; C2 on C3 axial; C4 on C3 equatorial; C10 on C9 equatorial", "relative_energy_kcal_per_mol": 3.34}
{"conformer": "4", "shape": "C8-C9-C10-C11 158°; C9-C10-C11-N12 175°; C10-C11-N12-C13 80°; C11-N12-C13-C14 -177°; C9-C10-C16-O17 -78°; C2 on C3 axial; C4 on C3 equatorial; C10 on C9 equatorial", "relative_energy_kcal_per_mol": 3.95}
{"conformer": "5", "shape": "C8-C9-C10-C11 -160°; C9-C10-C11-N12 78°; C10-C11-N12-C13 -105°; C11-N12-C13-C14 -178°; C9-C10-C16-O17 -168°", "relative_energy_kcal_per_mol": 6.04}

C(=C/c1ncnc2nnncc12)/c1c[nH]nn1

{"conformer": "1", "shape": "C1-C2-C3-N4 0°; C2-C1-C13-C14 1°", "relative_energy_kcal_per_mol": 0.00}
{"conformer": "2", "shape": "C1-C2-C3-N4 127°; C2-C1-C13-C14 166°", "relative_energy_kcal_per_mol": 1.22}
{"conformer": "3", "shape": "C1-C2-C3-N4 129°; C2-C1-C13-C14 -22°", "relative_energy_kcal_per_mol": 1.73}